**Geometry, calculated (isolated molecules, Å, at the energy minimum)**

41
C12H22N4O3
O -1.841 -0.749 -3.153
H -3.179 1.571 3.709
C 0.125 -0.147 -1.874
C -0.411 -0.286 4.566
O 0.778 -1.991 1.076
O -0.200 0.028 0.943
N -0.204 0.622 -4.124
C 0.575 -0.963 0.476
H -3.029 -0.179 3.684
H 0.380 -0.228 5.312
H 0.210 0.885 -5.010
H -0.890 -1.271 4.665
H -0.965 1.769 4.811
H 3.036 0.111 -0.038
H -0.353 0.765 -1.514
C -2.462 0.755 3.643
H -1.957 0.643 5.744
H 1.640 -1.535 -1.223
H -0.649 -1.382 -4.683
C -0.945 -1.192 -2.147
H 3.558 1.630 -1.952
N 1.773 1.267 -2.954
H -1.307 -1.176 2.192
C 2.247 0.466 -0.704
H -1.547 -1.383 -1.260
C -1.455 0.794 4.787
H 1.331 -0.717 -3.547
N -1.815 0.821 2.332
N 0.199 -0.113 3.243
H 2.169 1.569 -3.836
H -1.886 -0.150 -5.073
C 2.837 0.821 -2.060
C 0.818 0.203 -3.184
H 1.797 1.354 -0.261
H -1.345 1.715 2.235
H 3.373 -0.055 -2.456
H -0.476 -2.135 -2.460
H 0.861 -0.864 3.085
C -0.814 -0.196 2.211
C 1.171 -0.616 -0.864
C -1.150 -0.461 -4.337
SMILES: O=C(OC1NCCCN1)[C@@H]1CCN[C@@H]2NCOC[C@H]21

29
C11H14N2O2
C 3.375 2.749 -0.576
H 4.363 3.095 -0.310
C 1.678 1.041 -0.525
H -1.853 -3.140 -0.777
H 3.595 0.833 0.391
C 1.276 -0.322 -0.085
C -2.915 -1.569 1.263
H 2.855 4.547 -1.627
H -3.694 -0.908 1.645
C 0.825 1.858 -1.265
H 0.336 -2.013 1.801
C 2.953 1.487 -0.181
H -3.651 -1.674 -0.779
H -3.208 -2.599 1.476
C 1.252 3.121 -1.659
O 0.021 -0.624 -0.430
C -1.591 -1.278 1.949
C -0.418 -1.974 -0.055
H -2.565 -0.331 -0.463
H -1.645 -1.505 3.012
C 2.525 3.566 -1.316
H -1.356 -0.210 1.847
H -0.157 1.499 -1.532
C -2.751 -1.383 -0.241
N -1.633 -2.154 -0.791
H 0.594 3.755 -2.236
H 0.343 -2.664 -0.407
N -0.564 -2.129 1.356
O 2.008 -1.075 0.518
SMILES: O=C(OC1NCCCN1)c1ccccc1

45
C18H22O3S2
H 1.183 -4.247 -1.235
C 1.655 -0.924 -2.820
H -1.854 -4.066 -0.702
H 0.515 -0.409 2.677
C 0.107 3.760 0.606
H -0.707 -3.499 0.510
O -0.115 1.228 1.597
C -1.273 -3.204 -0.377
C -0.305 -2.697 -1.469
H 1.596 6.575 -0.548
S -1.900 -0.147 2.822
C -3.013 -2.130 1.216
C 0.897 -0.405 -1.609
H 1.490 -2.794 -0.283
C -2.160 -2.001 -0.043
H -0.868 3.343 0.807
H 3.618 5.227 -0.091
H 3.383 2.922 0.819
H 1.516 -0.509 -0.718
H -1.597 0.143 -0.086
H -2.973 -2.153 3.368
H -0.646 5.637 -0.101
C 2.515 3.530 0.612
C -2.308 -1.890 2.547
H -2.846 -1.853 -0.884
H -1.403 -2.486 2.653
C -0.423 -1.144 -1.432
H 2.544 -0.325 -3.008
C 1.249 3.002 0.863
C -0.281 -0.133 1.994
O 2.124 0.919 1.625
C 0.237 5.046 0.098
H -0.621 -3.059 -2.448
O -0.183 -0.994 0.931
H -3.850 -1.432 1.158
C 1.499 5.574 -0.153
H 0.700 0.663 -1.739
C 1.124 -3.159 -1.243
H 1.025 -0.886 -3.710
C 2.638 4.816 0.105
C 1.172 1.619 1.397
H -1.095 -0.834 -2.238
H -3.444 -3.136 1.230
C -1.154 -0.852 -0.123
S 2.236 -2.636 -2.577
SMILES: O=C(O[C@@H]1O[C@@H]2[C@H](CCS1)C[C@@H]1CSCC[C@@H]12)c1ccccc1